# Bond dissociation enthalpies of CSc1cc2ccc(C)cc2o1, calculated (isolated molecules, 298.15 K, machine-learned potential, ±0.5 kcal/mol)

bond: radicals formed | bond dissociation enthalpy (kcal/mol)
- C-S: [CH3] + Cc1ccc2cc([S])oc2c1 | 60.1
- C-H: [CH2]c1ccc2cc(SC)oc2c1 + [H] | 88.5
- C-S: C[S] + Cc1ccc2c[c]oc2c1 | 93.8
- C-H: [CH2]Sc1cc2ccc(C)cc2o1 + [H] | 95.6
- C-C: CSc1cc2cc[c]cc2o1 + [CH3] | 103.4
- C-H: CSc1cc2c[c]c(C)cc2o1 + [H] | 113.0
- C-H: CSc1cc2[c]cc(C)cc2o1 + [H] | 113.3
- C-H: CSc1cc2ccc(C)[c]c2o1 + [H] | 115.0
- C-H: CSc1[c]c2ccc(C)cc2o1 + [H] | 120.3